Computed reaction energies (gas phase, 298.15 K, from a machine-learned potential, ±0.03 eV)

{"reaction": "FC(F)(F)c1ccc(C(F)(F)F)nc1 + nitric acid, O[N+](=O)[O-] → O=[N+]([O-])c1nc(C(F)(F)F)ccc1C(F)(F)F + water, O", "type": "nitration of the aromatic ring with nitric acid", "heat_of_reaction_ev": -0.869}
{"reaction": "FC(F)(F)c1ccc(C(F)(F)F)nc1 + chlorine, ClCl → FC(F)(F)c1cc(Cl)c(C(F)(F)F)cn1 + hydrogen chloride, Cl", "type": "chlorination of the aromatic ring", "heat_of_reaction_ev": -1.110}
{"reaction": "CC(=O)OC(CCCl)C1CC1 + hydrogen, [H][H] → CC(=O)OC(CCCl)C(C)C", "type": "opening of the three-membered ring with hydrogen", "heat_of_reaction_ev": -1.579}
{"reaction": "CC(=O)OC(CCCl)C1CC1 + water, O → CC(=O)OC(CCO)C1CC1 + hydrogen chloride, Cl", "type": "exchange of chlorine for hydroxyl", "heat_of_reaction_ev": 0.156}
{"reaction": "CN(C)C=CC#N + chlorine, ClCl → CN(C=CC#N)CCl + hydrogen chloride, Cl", "type": "chlorination of a saturated carbon", "heat_of_reaction_ev": -1.351}
{"reaction": "CN(C)C=CC#N + 1,3-butadiene, C=CC=C → CN(C)C1CC=CCC1C#N", "type": "Diels-Alder reaction with 1,3-butadiene", "heat_of_reaction_ev": -1.249}
{"reaction": "C=CC(C)NC=CC(F)(F)F + hydrogen bromide, Br → CC(CCBr)NC=CC(F)(F)F", "type": "addition of hydrogen bromide to the C=C bond", "heat_of_reaction_ev": -0.718}
{"reaction": "C=CC(C)NC=CC(F)(F)F + chlorine, ClCl → C=CC(CCl)NC=CC(F)(F)F + hydrogen chloride, Cl", "type": "chlorination of a saturated carbon", "heat_of_reaction_ev": -1.203}